## Proton affinities (computed, gas phase, 298.15 K, ±2 kJ/mol)

### NCc1cc(F)on1

ion formed: atom, proton affinity (kJ/mol)
- [NH3+]Cc1cc(F)on1: N, 894
- NCc1cc(F)o[nH+]1: N, 875

### CC(=O)Nc1ccc(S(C)(=O)=O)s1

- CC(=O)Nc1ccc(S(C)(=O)=[OH+])s1: O, 855
- CC(=[OH+])Nc1ccc(S(C)(=O)=O)s1: O, 849

### CC(C)(C)C=CCC(N)=O

- CC(C)(C)C=CCC(N)=[OH+]: O, 902

### CC(=O)Nc1nc(C(C)=O)co1

- CC(=O)Nc1[nH+]c(C(C)=O)co1: N, 931
- CC(=O)c1coc(NC(C)=[OH+])n1: O, 883
- CC(=O)Nc1nc(C(C)=[OH+])co1: O, 870

### C#Cc1ccccc1C(=O)O

- C#Cc1ccccc1C(O)=[OH+]: O, 867
- C#Cc1ccccc1C(=O)[OH2+]: O, 771

### OCc1c[nH]c(CO)n1

- OCc1c[nH]c(CO)[nH+]1: N, 975